Electron affinities of radicals (computed, isolated molecules, 298.15 K, machine-learned potential, ±0.4 kcal/mol):

radical	anion	electron affinity (kcal/mol)
[CH2]C(=O)NC(O)S	[CH2-]C(=O)NC(O)S	53.2
CC(C)C(O)[S]	CC(C)C(O)[S-]	57.2
C=C(C)C(O)[S]	C=C(C)C(O)[S-]	59.3
CC(=O)NC(O)[S]	CC(=O)NC(O)[S-]	69.8
CC(=O)[N]C(O)S	CC(=O)[N-]C(O)S	77.1